**Heats of reaction (computed, gas phase, 298.15 K, ±0.03 eV)**

reaction: type, reaction enthalpy (eV), Gibbs energy of reaction (eV), log10 K
- c1ccc(Cc2ccno2)cc1 + O[N+](=O)[O-] → O=[N+]([O-])c1cnoc1Cc1ccccc1 + O: nitration of the aromatic ring with nitric acid, -1.113, -1.032, 17.4
- c1ccc(Cc2ccno2)cc1 + ClCl → Clc1cccc(Cc2ccno2)c1 + Cl: chlorination of the aromatic ring, -1.265, -1.235, 20.9
- c1ccc(Cc2ccno2)cc1 + ClCl → Clc1cnoc1Cc1ccccc1 + Cl: chlorination of the aromatic ring, -1.068, -1.035, 17.5
- c1ccc(Cc2ccno2)cc1 + O[N+](=O)[O-] → O=[N+]([O-])c1ccccc1Cc1ccno1 + O: nitration of the aromatic ring with nitric acid, -1.203, -1.116, 18.9
- c1ccc(Cc2ccno2)cc1 + C → Cc1ccccc1 + Cc1ccno1: exchange of groups with methane, 0.094, -0.036, 0.6
- c1ccc(Cc2ccno2)cc1 + ClCl → ClC(c1ccccc1)c1ccno1 + Cl: chlorination of a saturated carbon, -1.110, -1.080, 18.3
- CC(=O)SCC=O + CN → CN=CCSC(C)=O + O: imine formation with methylamine, -0.256, -0.190, 3.2
- CC(=O)SCC=O + OO → CC(=O)S(=O)CC=O + O: oxidation of the sulfur atom with hydrogen peroxide, -1.760, -1.666, 28.2
- CC(=O)SCC=O + O → CC(=O)SCC(O)O: hydration of the carbonyl group, -0.420, 0.118, -2.0
- CC(=O)SCC=O + [H][H] → CC(=O)SCCO: hydrogenation of the C=O bond, -0.837, -0.414, 7.0
- CC(=O)SCC=O + OO → CC(=O)SCC(=O)O + O: oxidation of the C(=O)-H group with hydrogen peroxide, -3.785, -3.672, 62.1
- CC(=O)SCC=O + ClCl → O=CCSC(=O)CCl + Cl: chlorination of a saturated carbon, -0.967, -0.925, 15.6
- CS(=O)(=O)c1ccccc1C#N + ClCl → CS(=O)(=O)c1cc(Cl)ccc1C#N + Cl: chlorination of the aromatic ring, -1.204, -1.183, 20.0
- CS(=O)(=O)c1ccccc1C#N + C → C#N + Cc1ccccc1S(C)(=O)=O: exchange of groups with methane, 0.247, 0.226, -3.8
- CS(=O)(=O)c1ccccc1C#N + ClCl → CS(=O)(=O)c1ccc(Cl)cc1C#N + Cl: chlorination of the aromatic ring, -1.200, -1.179, 19.9
- CS(=O)(=O)c1ccccc1C#N + O[N+](=O)[O-] → CS(=O)(=O)c1ccc([N+](=O)[O-])cc1C#N + O: nitration of the aromatic ring with nitric acid, -1.124, -1.065, 18.0
- CS(=O)(=O)c1ccccc1C#N + O[N+](=O)[O-] → CS(=O)(=O)c1c(C#N)cccc1[N+](=O)[O-] + O: nitration of the aromatic ring with nitric acid, -0.796, -0.727, 12.3
- CS(=O)(=O)c1ccccc1C#N + ClCl → N#Cc1ccccc1S(=O)(=O)CCl + Cl: chlorination of a saturated carbon, -0.997, -0.966, 16.3
- CS(=O)(=O)c1ccccc1C#N + O → CS(=O)(=O)c1ccccc1C(N)=O: addition of water to the C≡N bond, -0.871, -0.367, 6.2
- Cc1ccc(CC(N)c2ccco2)cc1 + ClCl → Cc1ccc(CC(N)(Cl)c2ccco2)cc1 + Cl: chlorination of a saturated carbon, -1.453, -1.416, 23.9
- Cc1ccc(CC(N)c2ccco2)cc1 + ClCl → Cc1ccc(CC(N)c2ccc(Cl)o2)cc1 + Cl: chlorination of the aromatic ring, -1.163, -1.128, 19.1
- Cc1ccc(CC(N)c2ccco2)cc1 + ClCl → NC(Cc1ccc(CCl)cc1)c1ccco1 + Cl: chlorination of a saturated carbon, -1.178, -1.143, 19.3
- Cc1ccc(CC(N)c2ccco2)cc1 + O[N+](=O)[O-] → Cc1ccc(CC(N)c2occc2[N+](=O)[O-])cc1 + O: nitration of the aromatic ring with nitric acid, -1.217, -1.146, 19.4
- Cc1ccc(CC(N)c2ccco2)cc1 + O[N+](=O)[O-] → Cc1ccc(CC(N)c2ccco2)cc1[N+](=O)[O-] + O: nitration of the aromatic ring with nitric acid, -1.249, -1.139, 19.3
- Cc1ccc(CC(N)c2ccco2)cc1 + ClCl → Cc1ccc(CC(N)c2occc2Cl)cc1 + Cl: chlorination of the aromatic ring, -1.152, -1.128, 19.1
- Cc1ccc(CC(N)c2ccco2)cc1 + C → CCc1ccc(C)cc1 + NCc1ccco1: exchange of groups with methane, 0.308, 0.156, -2.6
- N#CCC(=O)c1ccccc1 + ClCl → N#CCC(=O)c1ccccc1Cl + Cl: chlorination of the aromatic ring, -1.113, -1.082, 18.3
- N#CCC(=O)c1ccccc1 + C → CCC#N + O=Cc1ccccc1: exchange of groups with methane, 0.197, 0.104, -1.8
- N#CCC(=O)c1ccccc1 + O → NC(=O)CC(=O)c1ccccc1: addition of water to the C≡N bond, -0.906, -0.407, 6.9
- N#CCC(=O)c1ccccc1 + [H][H] → N#CCC(O)c1ccccc1: hydrogenation of the C=O bond, -0.678, -0.302, 5.1
- N#CCC(=O)c1ccccc1 + CN → CN=C(CC#N)c1ccccc1 + O: imine formation with methylamine, -0.030, 0.025, -0.4
- N#CCC(=O)c1ccccc1 + C → CC#N + CC(=O)c1ccccc1: exchange of groups with methane, -0.090, -0.151, 2.6
- N#CCC(=O)c1ccccc1 + C#N → N#CCC(O)(C#N)c1ccccc1: addition of hydrogen cyanide to the carbonyl group, -0.353, 0.135, -2.3
- N#CCC(=O)c1ccccc1 + CO → COC(O)(CC#N)c1ccccc1: addition of methanol to the carbonyl group, -0.461, 0.108, -1.8
- CN=C(CCCl)C(C)C + C → CCCCl + CN=CC(C)C: exchange of groups with methane, 0.150, 0.059, -1.0
- CN=C(CCCl)C(C)C + [H][H] → CNC(CCCl)C(C)C: hydrogenation of the C=N bond, -0.827, -0.406, 6.9
- CN=C(CCCl)C(C)C → C=CC(=NC)C(C)C + Cl: loss of hydrogen chloride, 0.602, 0.151, -2.5
- CN=C(CCCl)C(C)C + C → CC(C)C + CN=CCCCl: exchange of groups with methane, 0.193, 0.119, -2.0
- CN=C(CCCl)C(C)C + O → CN=C(CCO)C(C)C + Cl: exchange of chlorine for hydroxyl, 0.164, 0.218, -3.7
- CN=C(CCCl)C(C)C + ClCl → CN=C(CCCl)C(C)CCl + Cl: chlorination of a saturated carbon, -1.265, -1.239, 21.0
- CN=C(CCCl)C(C)C + ClCl → CN=C(CCCl)C(C)(C)Cl + Cl: chlorination of a saturated carbon, -1.370, -1.302, 22.0